Vibrations (computed, isolated molecules, harmonic):

C=C[C@@H]1CNc2nc(OCC)ccc21, C11H14N2O

Vibrational wavenumbers, cm⁻¹: 43, 64, 83, 107, 133, 146, 197, 256, 260, 293, 313, 366, 380, 432, 454, 512, 536, 568, 613, 683, 692, 714, 769, 813, 818, 822, 832, 923, 941, 969, 971, 994, 1001, 1022, 1031, 1082, 1087, 1111, 1145, 1169, 1187, 1200, 1223, 1260, 1292, 1300, 1302, 1321, 1323, 1344, 1356, 1393, 1407, 1432, 1464, 1485, 1494, 1507, 1510, 1530, 1532, 1645, 1655, 1692, 2995, 3017, 3050, 3054, 3096, 3116, 3130, 3138, 3140, 3148, 3182, 3226, 3238, 3604
Zero-point energy: 618.1 kJ/mol
Entropy at 298.15 K (vibrations below 60 cm^-1 counted as 60): 471.5 J/(mol K)
Rotational constants (GHz): 1.972, 0.342, 0.298

C=C[C@@H]1CO[C@@](Cl)(NS(=O)(=O)c2[nH]nnc2C(=O)O)N1, C8H10ClN5O5S

Vibrational wavenumbers, cm⁻¹: 23, 32, 45, 55, 78, 88, 129, 131, 142, 176, 192, 201, 221, 254, 291, 294, 319, 340, 358, 378, 398, 452, 477, 507, 533, 565, 595, 598, 604, 636, 651, 677, 698, 706, 728, 733, 753, 807, 836, 900, 921, 962, 978, 1014, 1015, 1023, 1031, 1057, 1064, 1068, 1109, 1165, 1176, 1197, 1214, 1229, 1237, 1269, 1294, 1315, 1340, 1341, 1366, 1402, 1413, 1414, 1448, 1461, 1467, 1501, 1517, 1603, 1695, 1781, 3018, 3057, 3151, 3155, 3163, 3254, 3481, 3605, 3634, 3768
Zero-point energy: 556.1 kJ/mol
Entropy at 298.15 K (vibrations below 60 cm^-1 counted as 60): 583.1 J/(mol K)
Rotational constants (GHz): 0.492, 0.221, 0.202

C=C[C@@H]1CO[C@@](F)(Cl)C[C@@H]1/C=C/c1ncns1, C11H12ClFN2OS

Vibrational wavenumbers, cm⁻¹: 22, 39, 48, 65, 80, 97, 120, 171, 202, 217, 270, 303, 322, 330, 363, 374, 398, 428, 467, 488, 519, 561, 572, 628, 650, 667, 702, 726, 790, 827, 848, 874, 882, 894, 921, 931, 950, 986, 998, 1022, 1031, 1033, 1082, 1111, 1131, 1156, 1178, 1201, 1219, 1234, 1244, 1268, 1286, 1298, 1303, 1323, 1325, 1332, 1353, 1374, 1397, 1414, 1423, 1470, 1486, 1512, 1524, 1692, 1696, 3039, 3046, 3056, 3062, 3130, 3138, 3142, 3158, 3164, 3171, 3230, 3237
Zero-point energy: 576.7 kJ/mol
Entropy at 298.15 K (vibrations below 60 cm^-1 counted as 60): 537.7 J/(mol K)
Rotational constants (GHz): 0.732, 0.167, 0.150

C=C[C@@H]1CO[C@@](F)(Cl)C[C@H]1/C=C\c1ncns1, C11H12ClFN2OS

Vibrational wavenumbers, cm⁻¹: 19, 37, 51, 64, 70, 123, 131, 190, 206, 234, 240, 262, 291, 307, 377, 412, 431, 444, 461, 495, 540, 557, 584, 597, 636, 662, 685, 782, 792, 802, 806, 851, 890, 931, 942, 949, 962, 974, 999, 1017, 1027, 1053, 1079, 1104, 1116, 1128, 1149, 1179, 1219, 1226, 1243, 1259, 1279, 1301, 1307, 1322, 1323, 1342, 1382, 1390, 1398, 1415, 1465, 1469, 1480, 1512, 1527, 1687, 1694, 3022, 3051, 3062, 3103, 3125, 3133, 3141, 3142, 3151, 3172, 3229, 3237
Zero-point energy: 576.9 kJ/mol
Entropy at 298.15 K (vibrations below 60 cm^-1 counted as 60): 535.0 J/(mol K)
Rotational constants (GHz): 0.685, 0.200, 0.180

C=C[C@@H]1CO[C@@](NOC(=O)N[C@H](O)C=O)([C@H](O)OC(F)(F)F)C1, C11H15F3N2O7

Vibrational wavenumbers, cm⁻¹: 16, 21, 27, 32, 40, 42, 64, 67, 83, 94, 103, 145, 161, 188, 198, 220, 239, 259, 283, 307, 319, 337, 344, 364, 405, 413, 433, 449, 487, 495, 518, 552, 557, 578, 594, 630, 646, 657, 674, 686, 740, 754, 772, 789, 813, 861, 875, 894, 902, 919, 945, 984, 995, 1017, 1023, 1033, 1059, 1064, 1074, 1093, 1121, 1127, 1148, 1161, 1177, 1199, 1209, 1242, 1248, 1269, 1273, 1292, 1294, 1305, 1314, 1325, 1330, 1335, 1354, 1361, 1389, 1397, 1422, 1448, 1458, 1469, 1490, 1512, 1525, 1540, 1697, 1781, 1817, 3006, 3027, 3056, 3064, 3083, 3125, 3131, 3134, 3138, 3149, 3241, 3426, 3613, 3713, 3750
Zero-point energy: 747.8 kJ/mol
Entropy at 298.15 K (vibrations below 60 cm^-1 counted as 60): 672.1 J/(mol K)
Rotational constants (GHz): 0.323, 0.146, 0.109

C=C[C@@H]1CO[C@](NOC(=O)N[C@@H](O)C=O)([C@@H](O)OC(F)(F)F)C1, C11H15F3N2O7

Vibrational wavenumbers, cm⁻¹: 19, 21, 28, 34, 43, 48, 76, 78, 81, 100, 113, 132, 135, 172, 201, 214, 222, 255, 274, 312, 322, 330, 336, 358, 378, 415, 440, 451, 459, 475, 483, 506, 548, 584, 599, 626, 637, 656, 665, 678, 709, 731, 767, 790, 809, 863, 880, 892, 901, 922, 944, 986, 1004, 1006, 1020, 1032, 1051, 1068, 1083, 1095, 1106, 1126, 1144, 1148, 1180, 1185, 1194, 1222, 1242, 1251, 1256, 1266, 1280, 1300, 1310, 1324, 1331, 1343, 1367, 1376, 1400, 1403, 1412, 1450, 1469, 1474, 1494, 1522, 1532, 1552, 1696, 1763, 1794, 3001, 3010, 3024, 3053, 3080, 3088, 3119, 3137, 3141, 3148, 3241, 3433, 3622, 3775, 3842
Zero-point energy: 745.8 kJ/mol
Entropy at 298.15 K (vibrations below 60 cm^-1 counted as 60): 674.0 J/(mol K)
Rotational constants (GHz): 0.292, 0.166, 0.124